# Electron affinities of radicals, computed (isolated molecules, 298.15 K, machine-learned potential, ±0.6 kcal/mol)

radical: anion, electron affinity (kcal/mol)
- CN(C)c1cccc(NC(=O)[CH]Cl)c1: CN(C)c1cccc(NC(=O)[CH-]Cl)c1, 46.6
- CN(C)c1cccc([N]C(=O)CCl)c1: CN(C)c1cccc([N-]C(=O)CCl)c1, 66.7